Calculated bond dissociation enthalpies of CSCC(N)(O)P(C)C (isolated molecules, 298.15 K, some bonds left out, from a machine-learned potential, ±0.02 eV)

| bond | radicals formed | bond dissociation enthalpy (eV) |
| --- | --- | --- |
| C-P | CSC[C](N)O + C[P]C | 2.763 |
| C-S | methyl radical, [CH3] + CP(C)C(N)(O)C[S] | 3.066 |
| C-S | C[S] + [CH2]C(N)(O)P(C)C | 3.145 |
| C-C | [CH2]SC + CP(C)[C](N)O | 3.261 |
| C-P | C[P]C(N)(O)CSC + methyl radical, [CH3] | 3.276 |
| C-N | CSC[C](O)P(C)C + amino radical, [NH2] | 3.607 |
| C-O | CSC[C](N)P(C)C + hydroxyl radical, [OH] | 3.887 |
| C-H | CS[CH]C(N)(O)P(C)C + hydrogen atom, [H] | 4.071 |
| C-H | [CH2]SCC(N)(O)P(C)C + hydrogen atom, [H] | 4.101 |
| C-H | [CH2]P(C)C(N)(O)CSC + hydrogen atom, [H] | 4.214 |
| N-H | CSCC([NH])(O)P(C)C + hydrogen atom, [H] | 4.271 |